Bond dissociation enthalpy by substituent (computed, gas phase, 298.15 K, ±0.5 kcal/mol)

substituent,molecule,product,bond dissociation enthalpy (kcal/mol)
nitro,NC(O)C(=O)NC[N+](=O)[O-],[NH]C(=O)C(N)O + [CH2][N+](=O)[O-],100.6
isopropyl,CC(C)CNC(=O)C(N)O,[CH2]C(C)C + [NH]C(=O)C(N)O,101.2
ethyl,CCCNC(=O)C(N)O,[CH2]CC + [NH]C(=O)C(N)O,100.5
phenyl,NC(O)C(=O)NCc1ccccc1,[NH]C(=O)C(N)O + [CH2]c1ccccc1,88.0
benzyl,NC(O)C(=O)NCCc1ccccc1,[NH]C(=O)C(N)O + [CH2]Cc1ccccc1,101.7
acetyl,CC(=O)CNC(=O)C(N)O,[CH2]C(C)=O + [NH]C(=O)C(N)O,95.0
hydroxy,NC(O)C(=O)NCO,[NH]C(=O)C(N)O + [CH2]O,101.7
cyclopropyl,NC(O)C(=O)NCC1CC1,[NH]C(=O)C(N)O + [CH2]C1CC1,97.9
methoxycarbonyl,COC(=O)CNC(=O)C(N)O,[CH2]C(=O)OC + [NH]C(=O)C(N)O,95.9
formyl,NC(O)C(=O)NCC=O,[NH]C(=O)C(N)O + [CH2]C=O,93.0
ethynyl,C#CCNC(=O)C(N)O,C#C[CH2] + [NH]C(=O)C(N)O,86.2
H,CNC(=O)C(N)O,[CH3] + [NH]C(=O)C(N)O,99.0
mercapto,NC(O)C(=O)NCS,[NH]C(=O)C(N)O + [CH2]S,94.4
carboxy,NC(O)C(=O)NCC(=O)O,[NH]C(=O)C(N)O + [CH2]C(=O)O,95.3
dimethylamino,CN(C)CNC(=O)C(N)O,[CH2]N(C)C + [NH]C(=O)C(N)O,94.7
acetoxy,CC(=O)OCNC(=O)C(N)O,[CH2]OC(C)=O + [NH]C(=O)C(N)O,102.6
acetamido,CC(=O)NCNC(=O)C(N)O,[CH2]NC(C)=O + [NH]C(=O)C(N)O,97.3
aminomethyl,NCCNC(=O)C(N)O,[CH2]CN + [NH]C(=O)C(N)O,101.9
methylthio,CSCNC(=O)C(N)O,[CH2]SC + [NH]C(=O)C(N)O,93.2
tert-butyl,CC(C)(C)CNC(=O)C(N)O,[CH2]C(C)(C)C + [NH]C(=O)C(N)O,101.9
trifluoromethyl,NC(O)C(=O)NCC(F)(F)F,[NH]C(=O)C(N)O + [CH2]C(F)(F)F,100.8
vinyl,C=CCNC(=O)C(N)O,[CH2]C=C + [NH]C(=O)C(N)O,85.2
methoxy,COCNC(=O)C(N)O,[CH2]OC + [NH]C(=O)C(N)O,100.2
carbamoyl,NC(=O)CNC(=O)C(N)O,[CH2]C(N)=O + [NH]C(=O)C(N)O,97.9
amino,NCNC(=O)C(N)O,[CH2]N + [NH]C(=O)C(N)O,96.4
chloro,NC(O)C(=O)NCCl,[NH]C(=O)C(N)O + [CH2]Cl,98.5
difluoromethyl,NC(O)C(=O)NCC(F)F,[NH]C(=O)C(N)O + [CH2]C(F)F,101.7
methyl,CCNC(=O)C(N)O,[CH2]C + [NH]C(=O)C(N)O,100.0
methylsulfonyl,CS(=O)(=O)CNC(=O)C(N)O,[CH2]S(C)(=O)=O + [NH]C(=O)C(N)O,102.8
hydroxymethyl,NC(O)C(=O)NCCO,[NH]C(=O)C(N)O + [CH2]CO,102.1
cyano,N#CCNC(=O)C(N)O,[CH2]C#N + [NH]C(=O)C(N)O,88.8
fluoro,NC(O)C(=O)NCF,[NH]C(=O)C(N)O + [CH2]F,104.7
bromo,NC(O)C(=O)NCBr,[NH]C(=O)C(N)O + [CH2]Br,99.7

substituent,molecule,product,bond dissociation enthalpy (kcal/mol)
methylsulfonyl,CN(C)c1c[nH]c(S(C)(=O)=O)n1,CN(C)C1=C[N]C(S(C)(=O)=O)=N1 + [H],83.2
dimethylamino,CN(C)c1c[nH]c(N(C)C)n1,CN(C)C1=C[N]C(N(C)C)=N1 + [H],68.4
methoxy,COc1nc(N(C)C)c[nH]1,COC1=NC(N(C)C)=C[N]1 + [H],74.9
methyl,Cc1nc(N(C)C)c[nH]1,CC1=NC(N(C)C)=C[N]1 + [H],78.3
nitro,CN(C)c1c[nH]c([N+](=O)[O-])n1,CN(C)C1=C[N]C([N+](=O)[O-])=N1 + [H],81.4
benzyl,CN(C)c1c[nH]c(Cc2ccccc2)n1,CN(C)C1=C[N]C(Cc2ccccc2)=N1 + [H],79.4
cyano,CN(C)c1c[nH]c(C#N)n1,CN(C)C1=C[N]C(C#N)=N1 + [H],78.5
fluoro,CN(C)c1c[nH]c(F)n1,CN(C)C1=C[N]C(F)=N1 + [H],74.2
carboxy,CN(C)c1c[nH]c(C(=O)O)n1,CN(C)C1=C[N]C(C(=O)O)=N1 + [H],84.8
aminomethyl,CN(C)c1c[nH]c(CN)n1,CN(C)C1=C[N]C(CN)=N1 + [H],80.1
formyl,CN(C)c1c[nH]c(C=O)n1,CN(C)C1=C[N]C(C=O)=N1 + [H],83.8
H,CN(C)c1c[nH]cn1,CN(C)C1=C[N]C=N1 + [H],79.8
mercapto,CN(C)c1c[nH]c(S)n1,CN(C)C1=C[N]C(S)=N1 + [H],74.6
trifluoromethyl,CN(C)c1c[nH]c(C(F)(F)F)n1,CN(C)C1=C[N]C(C(F)(F)F)=N1 + [H],79.9
ethynyl,C#Cc1nc(N(C)C)c[nH]1,C#CC1=NC(N(C)C)=C[N]1 + [H],78.7
methylthio,CSc1nc(N(C)C)c[nH]1,CSC1=NC(N(C)C)=C[N]1 + [H],74.8
chloro,CN(C)c1c[nH]c(Cl)n1,CN(C)C1=C[N]C(Cl)=N1 + [H],76.8
phenyl,CN(C)c1c[nH]c(-c2ccccc2)n1,CN(C)C1=C[N]C(c2ccccc2)=N1 + [H],75.8
acetamido,CC(=O)Nc1nc(N(C)C)c[nH]1,CC(=O)NC1=NC(N(C)C)=C[N]1 + [H],77.6
cyclopropyl,CN(C)c1c[nH]c(C2CC2)n1,CN(C)C1=C[N]C(C2CC2)=N1 + [H],77.0
vinyl,C=Cc1nc(N(C)C)c[nH]1,C=CC1=NC(N(C)C)=C[N]1 + [H],76.4
amino,CN(C)c1c[nH]c(N)n1,CN(C)C1=C[N]C(N)=N1 + [H],70.4
hydroxy,CN(C)c1c[nH]c(O)n1,CN(C)C1=C[N]C(O)=N1 + [H],74.2
tert-butyl,CN(C)c1c[nH]c(C(C)(C)C)n1,CN(C)C1=C[N]C(C(C)(C)C)=N1 + [H],78.5
methoxycarbonyl,COC(=O)c1nc(N(C)C)c[nH]1,COC(=O)C1=NC(N(C)C)=C[N]1 + [H],84.1
hydroxymethyl,CN(C)c1c[nH]c(CO)n1,CN(C)C1=C[N]C(CO)=N1 + [H],77.8
isopropyl,CC(C)c1nc(N(C)C)c[nH]1,CC(C)C1=NC(N(C)C)=C[N]1 + [H],78.5
ethyl,CCc1nc(N(C)C)c[nH]1,CCC1=NC(N(C)C)=C[N]1 + [H],78.5
carbamoyl,CN(C)c1c[nH]c(C(N)=O)n1,CN(C)C1=C[N]C(C(N)=O)=N1 + [H],86.0
acetoxy,CC(=O)Oc1nc(N(C)C)c[nH]1,CC(=O)OC1=NC(N(C)C)=C[N]1 + [H],78.6
acetyl,CC(=O)c1nc(N(C)C)c[nH]1,CC(=O)C1=NC(N(C)C)=C[N]1 + [H],85.0
bromo,CN(C)c1c[nH]c(Br)n1,CN(C)C1=C[N]C(Br)=N1 + [H],77.3

substituent,molecule,product,bond dissociation enthalpy (kcal/mol)
hydroxymethyl,C#Cc1cccc(NC(=O)CCO)c1,C#Cc1cc[c]c(NC(=O)CCO)c1 + [H],113.6
carbamoyl,C#Cc1cccc(NC(=O)CC(N)=O)c1,C#Cc1cc[c]c(NC(=O)CC(N)=O)c1 + [H],113.6
tert-butyl,C#Cc1cccc(NC(=O)CC(C)(C)C)c1,C#Cc1cc[c]c(NC(=O)CC(C)(C)C)c1 + [H],113.5
hydroxy,C#Cc1cccc(NC(=O)CO)c1,C#Cc1cc[c]c(NC(=O)CO)c1 + [H],113.8
acetyl,C#Cc1cccc(NC(=O)CC(C)=O)c1,C#Cc1cc[c]c(NC(=O)CC(C)=O)c1 + [H],113.9
cyclopropyl,C#Cc1cccc(NC(=O)CC2CC2)c1,C#Cc1cc[c]c(NC(=O)CC2CC2)c1 + [H],113.6
cyano,C#Cc1cccc(NC(=O)CC#N)c1,C#Cc1cc[c]c(NC(=O)CC#N)c1 + [H],113.7
methylsulfonyl,C#Cc1cccc(NC(=O)CS(C)(=O)=O)c1,C#Cc1cc[c]c(NC(=O)CS(C)(=O)=O)c1 + [H],113.7
bromo,C#Cc1cccc(NC(=O)CBr)c1,C#Cc1cc[c]c(NC(=O)CBr)c1 + [H],113.7
methylthio,C#Cc1cccc(NC(=O)CSC)c1,C#Cc1cc[c]c(NC(=O)CSC)c1 + [H],113.8
mercapto,C#Cc1cccc(NC(=O)CS)c1,C#Cc1cc[c]c(NC(=O)CS)c1 + [H],113.8
methoxycarbonyl,C#Cc1cccc(NC(=O)CC(=O)OC)c1,C#Cc1cc[c]c(NC(=O)CC(=O)OC)c1 + [H],113.6
methoxy,C#Cc1cccc(NC(=O)COC)c1,C#Cc1cc[c]c(NC(=O)COC)c1 + [H],113.8
trifluoromethyl,C#Cc1cccc(NC(=O)CC(F)(F)F)c1,C#Cc1cc[c]c(NC(=O)CC(F)(F)F)c1 + [H],113.8
chloro,C#Cc1cccc(NC(=O)CCl)c1,C#Cc1cc[c]c(NC(=O)CCl)c1 + [H],113.9
amino,C#Cc1cccc(NC(=O)CN)c1,C#Cc1cc[c]c(NC(=O)CN)c1 + [H],113.8
acetoxy,C#Cc1cccc(NC(=O)COC(C)=O)c1,C#Cc1cc[c]c(NC(=O)COC(C)=O)c1 + [H],113.7
carboxy,C#Cc1cccc(NC(=O)CC(=O)O)c1,C#Cc1cc[c]c(NC(=O)CC(=O)O)c1 + [H],113.6
dimethylamino,C#Cc1cccc(NC(=O)CN(C)C)c1,C#Cc1cc[c]c(NC(=O)CN(C)C)c1 + [H],113.8
formyl,C#Cc1cccc(NC(=O)CC=O)c1,C#Cc1cc[c]c(NC(=O)CC=O)c1 + [H],113.5
acetamido,C#Cc1cccc(NC(=O)CNC(C)=O)c1,C#Cc1cc[c]c(NC(=O)CNC(C)=O)c1 + [H],113.6
ethyl,C#Cc1cccc(NC(=O)CCC)c1,C#Cc1cc[c]c(NC(=O)CCC)c1 + [H],113.6
ethynyl,C#CCC(=O)Nc1cccc(C#C)c1,C#CCC(=O)Nc1[c]ccc(C#C)c1 + [H],113.8
fluoro,C#Cc1cccc(NC(=O)CF)c1,C#Cc1cc[c]c(NC(=O)CF)c1 + [H],113.8
aminomethyl,C#Cc1cccc(NC(=O)CCN)c1,C#Cc1cc[c]c(NC(=O)CCN)c1 + [H],113.1
nitro,C#Cc1cccc(NC(=O)C[N+](=O)[O-])c1,C#Cc1cc[c]c(NC(=O)C[N+](=O)[O-])c1 + [H],113.8
isopropyl,C#Cc1cccc(NC(=O)CC(C)C)c1,C#Cc1cc[c]c(NC(=O)CC(C)C)c1 + [H],113.5
phenyl,C#Cc1cccc(NC(=O)Cc2ccccc2)c1,C#Cc1cc[c]c(NC(=O)Cc2ccccc2)c1 + [H],113.6
vinyl,C#Cc1cccc(NC(=O)CC=C)c1,C#Cc1cc[c]c(NC(=O)CC=C)c1 + [H],113.7
H,C#Cc1cccc(NC(C)=O)c1,C#Cc1cc[c]c(NC(C)=O)c1 + [H],113.6
methyl,C#Cc1cccc(NC(=O)CC)c1,C#Cc1cc[c]c(NC(=O)CC)c1 + [H],113.5